**Conformers (calculated, isolated molecules, atoms numbered as in the SMILES, hydrogens last, machine-learned potential, ±0.4 kJ/mol)**

CP(C)[C@@H](O)/C=C\C(=O)C1CCC1

conformer,shape,energy above the lowest (kJ/mol)
1,C1-P2-C4-O5 48°; P2-C4-O5-H21 84°; P2-C4-C6-C7 -106°; C6-C7-C8-O9 9°; C7-C8-C10-C11 176°; hydrogen bond O5-H···O9 1.72 Å,0.00
2,C1-P2-C4-O5 49°; P2-C4-O5-H21 84°; P2-C4-C6-C7 -106°; C6-C7-C8-O9 10°; C7-C8-C10-C11 177°; hydrogen bond O5-H···O9 1.72 Å,1.41
3,C1-P2-C4-O5 -177°; P2-C4-O5-H21 -51°; P2-C4-C6-C7 96°; C6-C7-C8-O9 -12°; C7-C8-C10-C11 73°,7.69
4,C1-P2-C4-O5 -178°; P2-C4-O5-H21 -50°; P2-C4-C6-C7 96°; C6-C7-C8-O9 -13°; C7-C8-C10-C11 -66°,8.30
5,C1-P2-C4-O5 -47°; P2-C4-O5-H21 -168°; P2-C4-C6-C7 172°; C6-C7-C8-O9 17°; C7-C8-C10-C11 -72°; hydrogen bond O5-H···O9 1.88 Å,8.34

C[C@@]12C[C@]1(C(F)(F)F)CC[C@@H]2S

conformer,shape,energy above the lowest (kJ/mol)
1,C3-C4-C5-F6 144°; C10-C11-S12-H23 -62°,0.00
2,C3-C4-C5-F6 -97°; C10-C11-S12-H23 172°,1.14
3,C3-C4-C5-F6 144°; C10-C11-S12-H23 67°,2.74
4,C3-C4-C5-F6 -94°; C10-C11-S12-H23 69°,19.74
5,C3-C4-C5-F6 -94°; C10-C11-S12-H23 -170°,21.13

O=CN(CBr)CCCO

conformer,shape,energy above the lowest (kJ/mol)
1,O1-C2-N3-C4 1°; C2-N3-C4-Br5 88°; C2-N3-C6-C7 -97°; N3-C6-C7-C8 58°; C6-C7-C8-O9 57°,0.00
2,O1-C2-N3-C4 177°; C2-N3-C4-Br5 -97°; C2-N3-C6-C7 -88°; N3-C6-C7-C8 -179°; C6-C7-C8-O9 63°,3.92
3,O1-C2-N3-C4 176°; C2-N3-C4-Br5 106°; C2-N3-C6-C7 101°; N3-C6-C7-C8 -57°; C6-C7-C8-O9 79°,4.23
4,O1-C2-N3-C4 6°; C2-N3-C4-Br5 93°; C2-N3-C6-C7 90°; N3-C6-C7-C8 57°; C6-C7-C8-O9 56°,4.67
5,O1-C2-N3-C4 -177°; C2-N3-C4-Br5 97°; C2-N3-C6-C7 -73°; N3-C6-C7-C8 -178°; C6-C7-C8-O9 61°,5.24

O=[N+]([O-])c1ccncc1Cc1ccccc1

conformer,shape,energy above the lowest (kJ/mol)
1,O1-N2-C4-C5 138°; C8-C9-C10-C11 115°; C9-C10-C11-C12 -56°,0.00
2,O1-N2-C4-C5 138°; C8-C9-C10-C11 111°; C9-C10-C11-C12 -64°,0.19
3,O1-N2-C4-C5 145°; C8-C9-C10-C11 18°; C9-C10-C11-C12 76°,3.44
4,O1-N2-C4-C5 40°; C8-C9-C10-C11 68°; C9-C10-C11-C12 69°,4.34

C=C(C)[C@@H]1NC(=O)[C@@H]1[S@@](C)=O

conformer,shape,energy above the lowest (kJ/mol)
1,C1-C2-C4-N5 8°; C6-C8-S9-C10 73°,0.00
2,C1-C2-C4-N5 -154°; C6-C8-S9-C10 65°,11.02

C=C(C)[C@@H]1NC(=O)[C@H]1[S@@](C)=O

conformer,shape,energy above the lowest (kJ/mol)
1,C1-C2-C4-N5 2°; C6-C8-S9-C10 -65°,0.00
2,C1-C2-C4-N5 4°; C6-C8-S9-C10 35°,3.30
3,C1-C2-C4-N5 -143°; C6-C8-S9-C10 33°,8.75